# Calculated isomers (gas phase, 298.15 K)

## C3H8ClNO2S2 (±0.4 kcal/mol)

| isomer | relative enthalpy (kcal/mol) |
| --- | --- |
| CSCS(=O)(=O)NCCl | 0.0 |
| CSCNS(=O)(=O)CCl | 6.3 |

## C8H21O2PSi (±0.5 kcal/mol)

| isomer | relative enthalpy (kcal/mol) |
| --- | --- |
| CP(C)C[C@@H](O)[C@@H](O)[Si](C)(C)C | 0.0 |
| CP(C)COCOC[Si](C)(C)C | 17.1 |

## C6H11F3O2 (±0.2 kcal/mol)

| isomer | relative enthalpy (kcal/mol) |
| --- | --- |
| CC[C@@H](O)[C@@H](O)CC(F)(F)F | 0.0 |
| CC[C@@H](O)[C@H](O)CC(F)(F)F | 0.8 |

## C11H18FN3O3 (±0.3 kcal/mol)

| isomer | relative enthalpy (kcal/mol) |
| --- | --- |
| C=C(F)[C@@]12[C@@H](CCN1CCO)NC[C@@]2(O)/C=N/O | 0.0 |
| C=C(F)[C@@]12[C@@H](CCN1CCO)NC[C@]2(O)/C=N/O | 0.9 |
| C=C(F)[C@@]12[C@@H](CCN1CCO)NC[C@]2(O)/C=N\O | 5.1 |
| C=C(F)[C@@]12[C@H](CCN1CCO)NC[C@@]2(O)/C=N/O | 16.1 |

## C3H5BrO (±0.15 kcal/mol)

| isomer | relative enthalpy (kcal/mol) |
| --- | --- |
| O/C=C\CBr | 0.0 |
| O/C=C/CBr | 0.5 |

## C6H14OSSi (±0.4 kcal/mol)

| isomer | relative enthalpy (kcal/mol) |
| --- | --- |
| C[Si](C)(C)C[C@@H](S)C=O | 0.0 |
| C[Si](C)(C)CSCC=O | 1.2 |
| C[Si](C)(C)[C@@H]1CSCO1 | 7.2 |
| CC(C)CC(=S)OC[SiH3] | 34.4 |

## C9H10BrN (±0.2 kcal/mol)

| isomer | relative enthalpy (kcal/mol) |
| --- | --- |
| C/C(=C\Br)c1ccc(N)cc1 | 0.0 |
| C/C(=C/Br)c1ccc(N)cc1 | 1.2 |

## C7H11NOS (±0.2 kcal/mol)

| isomer | relative enthalpy (kcal/mol) |
| --- | --- |
| C#CCN(C)/C=C/[S@@](C)=O | 0.0 |
| C#CCN(C)/C=C\[S@@](C)=O | 4.6 |